# Computed molecules in contact (gas phase, best geometry found, against the relaxed molecules far apart, ±0.4 kJ/mol)

pair	energy gained on contact (kJ/mol)
CCCC(=N)O with CCO (ethanol)	53.2